**Enthalpies of isomers, computed (isolated molecules, 298.15 K)**

C6H12ClNO (±0.8 kJ/mol):

isomer	relative enthalpy (kJ/mol)
OC[C@@H]1CCC[C@H](Cl)N1	17
OC[C@@H]1CCC[C@@H](Cl)N1	0

C8H14N6O3S (±3 kJ/mol):

isomer	relative enthalpy (kJ/mol)
CN(CN)S(=O)(=O)[C@@H]1c2n[nH]nc2C[C@H]1/C=N/O	198
N[C@@H]1C[C@H](S(=O)(=O)Nc2nccnn2)NC[C@@H]1O	39
NN[C@@](O)(c1nncn1C(N)=O)[C@H]1COCSC1	0

C6H12ClNO2 (±1.9 kJ/mol):

isomer	relative enthalpy (kJ/mol)
COC/C(=N\CCCl)OC	192
COC/N=C(\CCCl)OC	178
CN(C)CC(=O)OCCCl	108
CN(C)COC(=O)CCCl	81
O=C(CCCO)NCCCl	31
NC(=O)CC[C@@H](Cl)CCO	0

C11H12OS (±1 kJ/mol):

isomer	relative enthalpy (kJ/mol)
O=C[C@@H]1C=CCC[C@@H]1c1cccs1	3
O=C[C@@H]1C=CCC[C@H]1c1cccs1	0